## Reaction enthalpies from bond strengths (computed, gas phase, 298.15 K, bond dissociation enthalpies in kJ/mol, ±2 kJ/mol)

C#Cc1nc(N)cs1 + chlorine (ClCl) → Nc1csc(Cl)n1 + chloroacetylene (C#CCl)
Broken: C-C in C#Cc1nc(N)cs1 575.2, Cl-Cl in chlorine (ClCl) 242.0
Formed: C-Cl in Nc1csc(Cl)n1 391.7, C-Cl in chloroacetylene (C#CCl) 458.6
ΔH = 817.2 - 850.3 = -33.1 kJ/mol

O=Cc1cscc1C(F)(F)F + chloromethane (CCl) → methane (C) + O=Cc1csc(Cl)c1C(F)(F)F
Broken: H-C in O=Cc1cscc1C(F)(F)F 499.6, C-Cl in chloromethane (CCl) 349.7
Formed: H-C in methane (C) 438.0, C-Cl in O=Cc1csc(Cl)c1C(F)(F)F 400.3
ΔH = 849.3 - 838.3 = 11.0 kJ/mol

CSc1cccc(-c2ccccc2)n1 + chlorine (ClCl) → hydrogen chloride (Cl) + CSc1cccc(-c2cccc(Cl)c2)n1
Broken: H-C in CSc1cccc(-c2ccccc2)n1 470.7, Cl-Cl in chlorine (ClCl) 242.0
Formed: H-Cl in hydrogen chloride (Cl) 431.1, C-Cl in CSc1cccc(-c2cccc(Cl)c2)n1 405.5
ΔH = 712.7 - 836.6 = -123.9 kJ/mol